Computed enthalpies of isomers (gas phase, 298.15 K)

C16H16FN3O (±1.3 kJ/mol)

isomer: ΔH relative to the lowest isomer listed (kJ/mol)
O/N=C/c1ccc(CN[C@@H]2Cc3ccccc3N2)cc1F: 0
O/N=C\c1ccc(CN[C@@H]2Cc3ccccc3N2)cc1F: 9

C10H10F3NO (±3 kJ/mol)

C/C(Cc1ccc(C(F)(F)F)cc1)=N\O: 0
O/N=C(/Cc1ccccc1)CC(F)(F)F: 3

C10H19NO (±0.9 kJ/mol)

CC(C)[C@@H]1C[C@H](CN)CCC1=O: 0
CC(C)[C@@H]1C[C@@H](CN)CCC1=O: 4

C4H6ClNO3 (±0.8 kJ/mol)

O=[N+]([O-])/C=C(\O)CCCl: 0
O=[N+]([O-])/C=C(/O)CCCl: 36